Geometry, computed (gas phase, Å, at the energy minimum):

28
C11H12N4O
H -1.357 -1.221 0.653
C 1.618 -2.653 0.380
O -0.193 0.166 1.655
H 1.039 -3.537 0.582
N 2.600 -2.640 -0.585
H 3.867 -1.042 -1.191
C -0.856 2.280 -2.093
H 0.576 -1.146 -1.596
C -2.139 2.043 0.198
C -2.405 0.700 0.904
N 2.482 -0.657 0.391
H 1.184 -0.551 2.912
H -2.598 0.795 1.969
H -1.220 3.267 -2.347
C 0.619 -0.928 2.061
C 1.521 -1.434 0.996
C -1.227 1.629 -0.923
C -1.154 -0.148 0.646
C 3.087 -1.422 -0.555
H -1.626 2.742 0.860
H -0.004 -1.758 2.406
C -0.699 0.373 -0.701
N -0.035 1.734 -2.990
H -3.049 2.524 -0.154
C 0.139 -0.159 -1.676
N 0.456 0.510 -2.786
H -3.259 0.212 0.433
H 2.632 0.322 0.553
SMILES: c1ncc(CO[C@H]2CCc3cnncc32)[nH]1

43
C15H19N7O2
H 3.182 0.894 2.263
H 2.728 -1.339 -1.460
C -0.214 -0.181 -1.823
N -2.252 -3.027 1.240
N -3.754 2.971 -0.250
C 1.339 -0.521 -0.048
C -3.534 0.679 -0.323
H -1.900 -0.990 1.408
H -1.840 -2.674 -2.527
C 0.378 2.133 1.657
N -2.548 3.114 -0.769
C -1.943 -2.755 -1.452
H 0.110 -1.155 -2.192
H 0.284 2.468 0.624
N -2.183 -3.968 -0.952
H 3.877 2.313 0.420
N 0.082 0.713 1.727
H -2.527 -5.016 0.784
H 2.363 2.036 -0.427
C 1.358 0.081 1.354
C 2.756 -0.873 -0.474
H 1.562 -0.745 2.036
H -0.094 0.496 2.701
C 3.103 1.572 0.222
C -2.327 -4.037 0.370
N -1.507 -0.367 -1.195
C -1.804 2.052 -1.069
H 4.634 0.070 0.030
H 0.727 -1.425 -0.016
H 3.119 -1.637 0.218
N -4.248 1.762 -0.035
O 0.755 0.392 -0.988
C 3.704 0.346 -0.468
H -0.273 2.716 2.302
H -0.827 2.274 -1.470
H -4.023 -0.264 -0.120
C 2.431 1.196 1.532
C -1.821 -1.632 -0.643
H 3.971 0.615 -1.489
C -2.248 0.747 -0.857
H -0.325 0.502 -2.663
C -1.991 -1.827 0.726
O 1.719 2.290 2.099
SMILES: c1ncc(N(CO[C@H]2CCC[C@H]3OCN[C@H]32)c2cnnnc2)cn1

43
C15H19N7O2
H -0.698 -1.360 3.595
C -0.041 -2.152 3.226
H -0.698 -1.207 -2.218
H 0.385 0.705 2.257
H -2.597 -1.811 -0.787
C 1.014 3.124 -4.055
N -1.614 3.253 2.553
N 1.054 1.739 -0.225
C -1.088 -2.563 1.342
C 1.842 0.540 -0.018
H -2.190 -3.172 -1.807
C -0.087 1.628 1.947
C 0.116 -1.095 -0.233
N -1.420 3.880 1.405
N 0.857 -1.595 2.194
H -1.742 -1.689 1.499
H -0.478 3.980 -0.403
C -1.697 -3.441 0.285
C 2.073 2.997 -2.062
H 1.909 0.348 1.050
N -0.952 2.140 2.820
N 2.078 3.441 -3.319
C -0.525 -1.878 -1.376
C 1.026 2.243 -1.552
H -2.671 -3.816 0.596
O 1.350 -0.577 -0.719
C -0.568 3.399 0.504
H 1.009 3.483 -5.074
C -0.028 1.970 -2.416
H 2.926 3.247 -1.442
H 0.204 -2.620 -1.709
N -0.048 2.412 -3.671
H -0.877 1.386 -2.078
H 0.510 -2.593 4.051
H -1.047 -4.298 0.099
H -0.538 -0.268 0.067
H 2.835 0.708 -0.427
C 0.162 2.227 0.709
C -1.833 -2.570 -0.973
H 0.860 -2.917 0.540
H 1.773 -2.006 2.307
O -0.830 -3.153 2.601
C 0.285 -2.066 0.918
SMILES: c1ncc(N(CO[C@H]2CCC[C@H]3OCN[C@@H]32)c2cnnnc2)cn1